# Conformers, calculated (gas phase, atoms numbered as in the SMILES, hydrogens last, ±0.4 kJ/mol)

## CC(C)(C)[C@H]1C[C@@H]2CCC[C@@H]2C1

| conformer | shape | relative energy (kJ/mol) |
| --- | --- | --- |
| 1 | C1-C2-C5-C6 61° | 0.00 |
| 2 | C1-C2-C5-C6 -55° | 4.65 |
| 3 | C1-C2-C5-C6 -64° | 12.91 |

## CC(C)(C)[C@@H]1C[C@@H]2CCC[C@@H]2C1

| conformer | shape | relative energy (kJ/mol) |
| --- | --- | --- |
| 1 | C1-C2-C5-C6 60° | 0.00 |
| 2 | C1-C2-C5-C6 -61° | 5.82 |

## Cc1ccc(C(=O)CC(=O)C=O)cc1

| conformer | shape | relative energy (kJ/mol) |
| --- | --- | --- |
| 1 | C4-C5-C6-O7 -1°; C5-C6-C8-C9 -179°; C6-C8-C9-O10 -112°; C8-C9-C11-O12 19° | 0.00 |
| 2 | C4-C5-C6-O7 1°; C5-C6-C8-C9 179°; C6-C8-C9-O10 112°; C8-C9-C11-O12 -18° | 0.22 |

## CC(=O)c1snc2ccccc12

| conformer | shape | relative energy (kJ/mol) |
| --- | --- | --- |
| 1 | C1-C2-C4-S5 0° | 0.00 |
| 2 | C1-C2-C4-S5 -180° | 4.73 |

## Cc1cccc([C@H](O)OC(F)(F)F)c1

| conformer | shape | relative energy (kJ/mol) |
| --- | --- | --- |
| 1 | C5-C6-C7-O8 -34°; C6-C7-O8-H22 -47°; C6-C7-O9-C10 -147°; C7-O9-C10-F11 -56° | 0.00 |
| 2 | C5-C6-C7-O8 -151°; C6-C7-O8-H22 176°; C6-C7-O9-C10 -149°; C7-O9-C10-F11 -52° | 0.75 |
| 3 | C5-C6-C7-O8 29°; C6-C7-O8-H22 176°; C6-C7-O9-C10 -149°; C7-O9-C10-F11 -52° | 0.90 |
| 4 | C5-C6-C7-O8 105°; C6-C7-O8-H22 -43°; C6-C7-O9-C10 -153°; C7-O9-C10-F11 178° | 1.86 |
| 5 | C5-C6-C7-O8 85°; C6-C7-O8-H22 -39°; C6-C7-O9-C10 -101°; C7-O9-C10-F11 176° | 5.59 |

## C=C[C@H]1N[C@H]1/C=C\c1cocc1[C@H](S)Nc1ccccc1

| conformer | shape | relative energy (kJ/mol) |
| --- | --- | --- |
| 1 | C1-C2-C3-N4 9°; N4-C5-C6-C7 -156°; C6-C7-C8-C9 -64°; C11-C12-C13-S14 -106°; C12-C13-S14-H33 -178° | 0.00 |
| 2 | C1-C2-C3-N4 150°; N4-C5-C6-C7 -178°; C6-C7-C8-C9 -29°; C11-C12-C13-S14 18°; C12-C13-S14-H33 -170° | 0.03 |
| 3 | C1-C2-C3-N4 9°; N4-C5-C6-C7 -149°; C6-C7-C8-C9 -61°; C11-C12-C13-S14 -110°; C12-C13-S14-H33 -177° | 0.10 |
| 4 | C1-C2-C3-N4 151°; N4-C5-C6-C7 -159°; C6-C7-C8-C9 -63°; C11-C12-C13-S14 -109°; C12-C13-S14-H33 29° | 3.60 |
| 5 | C1-C2-C3-N4 141°; N4-C5-C6-C7 -34°; C6-C7-C8-C9 -40°; C11-C12-C13-S14 -93°; C12-C13-S14-H33 170° | 7.90 |